## Calculated conformers (gas phase, atoms numbered as in the SMILES, hydrogens last, ±0.1 kcal/mol)

### CC(=O)N[C@@H]1[C@@H](S(C)(=O)=O)[C@@H](C)CCCN1C#Cc1ccn[nH]1

conformer: shape, ΔE (kcal/mol)
1: C1-C2-N4-C5 168°; C2-N4-C5-C6 65°; C5-C6-S7-C8 -88°, 0.00
2: C1-C2-N4-C5 -166°; C2-N4-C5-C6 47°; C5-C6-S7-C8 -162°, 1.63
3: C1-C2-N4-C5 -170°; C2-N4-C5-C6 -82°; C5-C6-S7-C8 -80°, 2.66
4: C1-C2-N4-C5 173°; C2-N4-C5-C6 54°; C5-C6-S7-C8 -86°, 2.94

### CC(=O)N[C@@H]1[C@H](S(C)(=O)=O)[C@@H](C)CCCN1C#Cc1ccn[nH]1

1: C1-C2-N4-C5 -166°; C2-N4-C5-C6 -165°; C5-C6-S7-C8 -79°; hydrogen bond N4-H···O9 2.06 Å; hydrogen bond N23-H···O9 2.24 Å, 0.00
2: C1-C2-N4-C5 175°; C2-N4-C5-C6 -72°; C5-C6-S7-C8 160°; hydrogen bond N23-H···O10 2.15 Å, 2.63
3: C1-C2-N4-C5 -175°; C2-N4-C5-C6 -76°; C5-C6-S7-C8 54°; hydrogen bond N23-H···O10 2.12 Å, 3.43
4: C1-C2-N4-C5 -180°; C2-N4-C5-C6 -82°; C5-C6-S7-C8 145°; hydrogen bond N4-H···O9 2.30 Å, 6.67

### CC(=O)N[C@@H]1[C@H](S(C)(=O)=O)[C@H](C)CCCN1C#Cc1ccn[nH]1

1: C1-C2-N4-C5 30°; C2-N4-C5-C6 -145°; C5-C6-S7-C8 -82°; hydrogen bond N23-H···O3 2.10 Å, 0.00
2: C1-C2-N4-C5 -174°; C2-N4-C5-C6 -71°; C5-C6-S7-C8 64°; hydrogen bond N23-H···O9 2.13 Å, 0.74
3: C1-C2-N4-C5 167°; C2-N4-C5-C6 -126°; C5-C6-S7-C8 63°; hydrogen bond N23-H···O3 2.08 Å, 1.09
4: C1-C2-N4-C5 -163°; C2-N4-C5-C6 -143°; C5-C6-S7-C8 -81°; hydrogen bond N23-H···O3 2.13 Å, 1.36

### CO[C@@]1(Cl)OCCC[C@@]1(CCO)NN

1: C1-O2-C3-Cl4 -73°; C8-C9-C10-C11 -179°; C9-C10-C11-O12 -64°; C10-C11-O12-H28 178°; C8-C9-N13-N14 -68°; O2 on C3 equatorial; Cl4 on C3 axial; C10 on C9 equatorial; N13 on C9 axial; hydrogen bond N14-H···O12 2.29 Å, 0.00
2: C1-O2-C3-Cl4 -70°; C8-C9-C10-C11 63°; C9-C10-C11-O12 -82°; C10-C11-O12-H28 179°; C8-C9-N13-N14 -172°; O2 on C3 equatorial; Cl4 on C3 axial; C10 on C9 equatorial; N13 on C9 axial; hydrogen bond N14-H···O2 2.07 Å, 2.41
3: C1-O2-C3-Cl4 -73°; C8-C9-C10-C11 180°; C9-C10-C11-O12 -66°; C10-C11-O12-H28 178°; C8-C9-N13-N14 -69°; O2 on C3 equatorial; Cl4 on C3 axial; C10 on C9 equatorial; N13 on C9 axial, 2.96
4: C1-O2-C3-Cl4 -66°; C8-C9-C10-C11 -158°; C9-C10-C11-O12 -179°; C10-C11-O12-H28 69°; C8-C9-N13-N14 -161°; O2 on C3 equatorial; Cl4 on C3 axial; C10 on C9 equatorial; N13 on C9 axial, 4.13
5: C1-O2-C3-Cl4 -67°; C8-C9-C10-C11 -175°; C9-C10-C11-O12 -65°; C10-C11-O12-H28 40°; C8-C9-N13-N14 74°; O2 on C3 equatorial; Cl4 on C3 axial; C10 on C9 equatorial; N13 on C9 axial, 5.20

### CO[C@@]1(Cl)OCCC[C@]1(CCO)NN

1: C1-O2-C3-Cl4 -70°; C8-C9-C10-C11 -56°; C9-C10-C11-O12 84°; C10-C11-O12-H28 -179°; C8-C9-N13-N14 -178°; O2 on C3 equatorial; Cl4 on C3 axial; C10 on C9 axial; N13 on C9 equatorial; hydrogen bond N14-H···O2 2.14 Å, 0.00
2: C1-O2-C3-Cl4 -72°; C8-C9-C10-C11 180°; C9-C10-C11-O12 70°; C10-C11-O12-H28 -173°; C8-C9-N13-N14 66°, 3.36
3: C1-O2-C3-Cl4 -63°; C8-C9-C10-C11 -16°; C9-C10-C11-O12 -68°; C10-C11-O12-H28 -174°; C8-C9-N13-N14 65°; O2 on C3 axial; Cl4 on C3 equatorial; C10 on C9 equatorial; N13 on C9 axial; hydrogen bond N14-H···O12 2.08 Å, 5.84
4: C1-O2-C3-Cl4 -68°; C8-C9-C10-C11 78°; C9-C10-C11-O12 -179°; C10-C11-O12-H28 -65°; C8-C9-N13-N14 67°; O2 on C3 equatorial; Cl4 on C3 axial; C10 on C9 axial; N13 on C9 equatorial, 6.93

### Cc1ccc(C[P@@H]P(C)C)cc1

1: C4-C5-C6-P7 -79°; C5-C6-P7-P8 -49°; C6-P7-P8-C9 -171°, 0.00
2: C4-C5-C6-P7 71°; C5-C6-P7-P8 64°; C6-P7-P8-C9 -99°, 0.21
3: C4-C5-C6-P7 54°; C5-C6-P7-P8 75°; C6-P7-P8-C9 25°, 1.52
4: C4-C5-C6-P7 95°; C5-C6-P7-P8 -168°; C6-P7-P8-C9 174°, 1.86
5: C4-C5-C6-P7 -85°; C5-C6-P7-P8 -168°; C6-P7-P8-C9 -89°, 1.96